**Isomers (computed, gas phase, 298.15 K)**

C14H13NO2 (±0.3 kcal/mol):

isomer: enthalpy above the lowest of these (kcal/mol)
- N#Cc1ccc(COC(=O)/C=C\C2CC2)cc1: 1.5
- N#Cc1ccc(COC(=O)/C=C/C2CC2)cc1: 0.0

C9H13N (±0.5 kcal/mol):

- C#CC/C(CC(=C)C)=N/C: 6.5
- C#CCC/C(=N\C)C(=C)C: 5.3
- C=C(C)C/C(C#CC)=N/C: 0.0

C8H17NO2Si (±0.2 kcal/mol):

- C/N=C(/C[Si](C)(C)C)C(=O)OC: 1.2
- C/N=C(\C[Si](C)(C)C)C(=O)OC: 0.0

C6H7FN2O (±0.5 kcal/mol):

- C#C[C@]1(F)CCN1/C=N\O: 96.8
- CCOc1ccnnc1F: 33.1
- Nc1ccc(F)cc1NO: 33.0
- FCCOc1cnccn1: 14.8
- OCCc1cncc(F)n1: 6.3
- CC(=O)Nc1c[nH]cc1F: 0.3
- CCC(=O)n1cnc(F)c1: 0.0

C8H10O6 (±0.6 kcal/mol):

- COC(=O)C(=O)/C=C/[C@H](O)CC(=O)O: 29.5
- COC(=O)/C=C/C(=O)OCC(=O)OC: 28.4
- COC(=O)[C@H](O)/C=C/C(=O)CC(=O)O: 25.6
- C=C[C@H](OC(=O)CC(=O)OC)C(=O)O: 21.3
- C=C[C@H](OC(=O)COC(C)=O)C(=O)O: 18.3
- COC(=O)COC(=O)/C=C/CC(=O)O: 17.8
- CC(=O)OC(=O)/C=C\[C@H](O)CC(=O)O: 13.9
- O=C(O)CC(=O)/C=C/[C@H](O)CC(=O)O: 12.3
- COC(=O)[C@H]1COC(=O)[C@@H]1OC(C)=O: 11.6
- C=C[C@H](CC(=O)O)OC(=O)CC(=O)O: 7.4
- C=C[C@H](OC(=O)CCC(=O)O)C(=O)O: 6.6
- COC(=O)[C@H]1COC(=O)[C@@H]1CC(=O)O: 0.0

C17H27ClN2O3 (±0.3 kcal/mol):

- Cc1cc(Cl)cc(O[C@]2(C)C[C@H](CN)[C@H](N(O)C(C)C)CO2)c1: 2.2
- Cc1cc(Cl)cc(O[C@]2(C)C[C@@H](CN)[C@@H](N(O)C(C)C)CO2)c1: 1.1
- Cc1cc(Cl)cc(O[C@]2(C)C[C@H](CN)[C@@H](N(O)C(C)C)CO2)c1: 0.0

C12H14O (±0.2 kcal/mol):

- C#CC/C=C\CO[C@H](C#CC)C=C: 1.0
- C#CC/C=C/CO[C@H](C#CC)C=C: 0.0

C15H26N4O2 (±0.3 kcal/mol):

- CN[C@]1(OC)[C@H]2CCC[C@@H](C=O)CC[C@@H]2C[C@@]1(C#N)NN: 3.5
- CN[C@]1(OC)[C@H]2CCC[C@H](C=O)CC[C@H]2C[C@]1(C#N)NN: 2.3
- CN[C@]1(OC)[C@@H]2CCC[C@H](C=O)CC[C@H]2C[C@]1(C#N)NN: 0.0
- CN[C@]1(OC)[C@H]2CCC[C@H](C=O)CC[C@@H]2C[C@@]1(C#N)NN: 0.0